**Reaction enthalpies from bond strengths (calculated, gas phase, 298.15 K, bond dissociation enthalpies in kJ/mol, ±3 kJ/mol)**

COP(=O)(OC)C1CCCC(SC)C1 + hydrogen fluoride, F → fluoromethane, CF + COP(=O)(O)C1CCCC(SC)C1: ΔH 6.5 kJ/mol
  broken: C-O in COP(=O)(OC)C1CCCC(SC)C1 374.9, F-H in hydrogen fluoride, F 570.3
  formed: C-F in fluoromethane, CF 461.5, O-H in COP(=O)(O)C1CCCC(SC)C1 477.2